# Enthalpies of isomers of C10H11F3OSi, computed (gas phase, 298.15 K, ±0.7 kcal/mol)

isomer,ΔH relative to the lowest isomer listed (kcal/mol)
FC(F)(F)c1ccc(C[SiH2][C@@H]2CO2)cc1,33.3
C=CCO[SiH2]c1ccc(C(F)(F)F)cc1,0.5
C=C[SiH2]OCc1ccc(C(F)(F)F)cc1,0.0
CC(=O)C[SiH2]c1ccc(C(F)(F)F)cc1,0.8
O=C[C@@H](C[SiH3])c1ccc(C(F)(F)F)cc1,15.8